# Isomers (computed, gas phase, 298.15 K)

## C16H22 (±0.011 eV)

isomer	ΔH relative to the lowest isomer listed (eV)
Cc1ccc(/C=C\[C@H]2C[C@@H]2C(C)(C)C)cc1	0.056
Cc1ccc(/C=C/[C@H]2C[C@@H]2C(C)(C)C)cc1	0.000
Cc1ccc(/C=C\[C@H]2C[C@H]2C(C)(C)C)cc1	0.164
Cc1ccc(/C=C/[C@H]2C[C@H]2C(C)(C)C)cc1	0.138

## C11H8F2N6O2 (±0.04 eV)

isomer	ΔH relative to the lowest isomer listed (eV)
Cc1cn(C(=O)Nc2nnno2)c2ncc(C(F)F)cc12	1.056
O=C(Nc1n[nH]nc1C(F)F)Nc1cccc2ocnc12	0.000

## C11H19F2NS (±0.011 eV)

isomer	ΔH relative to the lowest isomer listed (eV)
CN[C@H]1C[C@H]2C[C@H](C(F)F)C[C@@H]2CCS1	0.029
CN[C@H]1C[C@H]2C[C@@H](C(F)F)C[C@@H]2CCS1	0.011
CN[C@H]1C[C@@H]2C[C@H](C(F)F)C[C@H]2CCS1	0.000
CN[C@H]1C[C@H]2C[C@@H](C(F)F)C[C@H]2CCS1	0.129

## C2H8BO3P (±0.014 eV)

isomer	ΔH relative to the lowest isomer listed (eV)
OC[P@H]CB(O)O	0.353
CO[P@H]CB(O)O	0.000

## C8H15NO (±0.009 eV)

isomer	ΔH relative to the lowest isomer listed (eV)
CC[C@H]1CC[C@H](C(N)=O)C1	0.001
CC[C@H]1CC[C@@H](C(N)=O)C1	0.000

## C16H16O2 (±0.012 eV)

isomer	ΔH relative to the lowest isomer listed (eV)
CO/C=C\c1cccc(-c2ccc(OC)cc2)c1	0.031
CO/C=C/c1cccc(-c2ccc(OC)cc2)c1	0.000

## C9H18N2OS (±0.02 eV)

isomer	ΔH relative to the lowest isomer listed (eV)
CN[C@H]1SCC[C@@H]2CNCOC[C@H]21	0.597
CO[C@]1(NN)CC[C@H]2CCSC[C@@H]21	0.907
CNC[C@H](C)[C@@H]1CCN(C=O)CS1	0.000
CN/C(=C(/C)O)[C@H]1CN[C@@H](SC)C1	0.747
NC[C@]12CCNC[C@@]1(S)CCOC2	0.381
CN([C@H]1CNCO1)[C@H]1CCCCS1	0.625
CN(C)[C@]12C[C@@H](NO)CCC[C@H]1S2	2.153
OC[C@@H]1CN[C@@H](SCC2CC2)NC1	1.219

## C12H12F2N2O2S (±0.013 eV)

isomer	ΔH relative to the lowest isomer listed (eV)
Nc1scc2c1[C@H](C#CC(F)F)CN[C@@H](C(=O)O)C2	0.004
Nc1scc2c1[C@H](C#CC(F)F)CN[C@H](C(=O)O)C2	0.000